## Calculated effects of one substituent (isolated molecules, 298.15 K, from a machine-learned potential, ±0.6 kcal/mol)

### Addition of hydrogen cyanide to the carbonyl group with C#N

substituent,molecule,product,reaction enthalpy (kcal/mol)
cyanomethyl,N#CCCC(=O)CC(O)[SiH3],N#CCCC(O)(C#N)CC(O)[SiH3],-11.3
difluoromethyl,O=C(CC(F)F)CC(O)[SiH3],N#CC(O)(CC(F)F)CC(O)[SiH3],-8.2
acetoxy,CC(=O)OCC(=O)CC(O)[SiH3],CC(=O)OCC(O)(C#N)CC(O)[SiH3],-10.2
4-methoxyphenyl,COc1ccc(CC(=O)CC(O)[SiH3])cc1,COc1ccc(CC(O)(C#N)CC(O)[SiH3])cc1,-10.3
methylthio,CSCC(=O)CC(O)[SiH3],CSCC(O)(C#N)CC(O)[SiH3],-9.2
H,CC(=O)CC(O)[SiH3],CC(O)(C#N)CC(O)[SiH3],-10.7

### Bond dissociation enthalpy

substituent,molecule,product,bond dissociation enthalpy (kcal/mol)
methoxy,C=CC(NC(=O)c1ccccc1)OC,C=CC(NC(=O)c1[c]cccc1)OC + [H],110.8
cyclopropyl,C=CC(NC(=O)c1ccccc1)C1CC1,C=CC(NC(=O)c1[c]cccc1)C1CC1 + [H],110.6
methyl,C=CC(C)NC(=O)c1ccccc1,C=CC(C)NC(=O)c1[c]cccc1 + [H],110.7
hydroxymethyl,C=CC(CO)NC(=O)c1ccccc1,C=CC(CO)NC(=O)c1[c]cccc1 + [H],110.9
formyl,C=CC(C=O)NC(=O)c1ccccc1,C=CC(C=O)NC(=O)c1[c]cccc1 + [H],111.2
carboxy,C=CC(NC(=O)c1ccccc1)C(=O)O,C=CC(NC(=O)c1[c]cccc1)C(=O)O + [H],111.0
mercapto,C=CC(S)NC(=O)c1ccccc1,C=CC(S)NC(=O)c1[c]cccc1 + [H],111.7
hydroxy,C=CC(O)NC(=O)c1ccccc1,C=CC(O)NC(=O)c1[c]cccc1 + [H],111.3

substituent,molecule,product,bond dissociation enthalpy (kcal/mol)
diazomethyl,CC(C=[N+]=[N-])CCS(C)(=O)=O,CC([CH]CS(C)(=O)=O)C=[N+]=[N-] + [H],98.6
acetoxy,CC(=O)OC(C)CCS(C)(=O)=O,CC(=O)OC(C)[CH]CS(C)(=O)=O + [H],98.4
methoxycarbonyl,COC(=O)C(C)CCS(C)(=O)=O,COC(=O)C(C)[CH]CS(C)(=O)=O + [H],97.3
H,CCCCS(C)(=O)=O,CC[CH]CS(C)(=O)=O + [H],97.4
vinyl,C=CC(C)CCS(C)(=O)=O,C=CC(C)[CH]CS(C)(=O)=O + [H],97.7
tert-butyl,CC(CCS(C)(=O)=O)C(C)(C)C,CC([CH]CS(C)(=O)=O)C(C)(C)C + [H],95.6
amino,CC(N)CCS(C)(=O)=O,CC(N)[CH]CS(C)(=O)=O + [H],97.8
phenyl,CC(CCS(C)(=O)=O)c1ccccc1,CC([CH]CS(C)(=O)=O)c1ccccc1 + [H],97.8